# Electron affinities of radicals, computed (gas phase, 298.15 K, ±0.5 kcal/mol)

radical	anion	electron affinity (kcal/mol)
[O]B(O)c1ccoc1Cl	[O-]B(O)c1ccoc1Cl	78.1
[O]B(O)c1ccccc1C#Cn1ncnc1C(F)(F)F	[O-]B(O)c1ccccc1C#Cn1ncnc1C(F)(F)F	81.7
[O]B(O)c1ccncc1	[O-]B(O)c1ccncc1	83.0
[O]B(O)c1cccnn1	[O-]B(O)c1cccnn1	83.2
[O]B(O)c1ccns1	[O-]B(O)c1ccns1	85.4
[O]B(O)c1ccnnc1	[O-]B(O)c1ccnnc1	88.6